Conformers (calculated, isolated molecules, atoms numbered as in the SMILES, hydrogens last, machine-learned potential, ±0.4 kJ/mol):

COCC(C)(C)OC

{"conformer": "1", "shape": "C1-O2-C3-C4 -180°; O2-C3-C4-C5 -62°; C3-C4-O7-C8 180°", "delta_e_kj_per_mol": 0.00}
{"conformer": "2", "shape": "C1-O2-C3-C4 -180°; O2-C3-C4-C5 65°; C3-C4-O7-C8 78°", "delta_e_kj_per_mol": 3.05}
{"conformer": "3", "shape": "C1-O2-C3-C4 -179°; O2-C3-C4-C5 -45°; C3-C4-O7-C8 -58°", "delta_e_kj_per_mol": 3.61}
{"conformer": "4", "shape": "C1-O2-C3-C4 -85°; O2-C3-C4-C5 -168°; C3-C4-O7-C8 -171°", "delta_e_kj_per_mol": 6.33}
{"conformer": "5", "shape": "C1-O2-C3-C4 -175°; O2-C3-C4-C5 -171°; C3-C4-O7-C8 -169°", "delta_e_kj_per_mol": 6.44}

COC(=O)[C@@H]1CCC[C@@H](C#N)N1

{"conformer": "1", "shape": "C1-O2-C3-O4 1°; O2-C3-C5-C6 -39°; C3 on C5 equatorial; C10 on C9 axial", "delta_e_kj_per_mol": 0.00}
{"conformer": "2", "shape": "C1-O2-C3-O4 1°; O2-C3-C5-C6 168°; C3 on C5 equatorial; C10 on C9 axial", "delta_e_kj_per_mol": 2.05}
{"conformer": "3", "shape": "C1-O2-C3-O4 0°; O2-C3-C5-C6 -86°; C3 on C5 equatorial; C10 on C9 axial", "delta_e_kj_per_mol": 7.42}
{"conformer": "4", "shape": "C1-O2-C3-O4 -1°; O2-C3-C5-C6 -86°; C3 on C5 equatorial; C10 on C9 axial", "delta_e_kj_per_mol": 11.89}
{"conformer": "5", "shape": "C1-O2-C3-O4 -1°; O2-C3-C5-C6 89°; C3 on C5 equatorial; C10 on C9 axial", "delta_e_kj_per_mol": 13.82}

OC[C@@H](Cl)Nc1nonc1F

{"conformer": "1", "shape": "H12-O1-C2-C3 69°; O1-C2-C3-Cl4 -68°; C2-C3-N5-C6 -179°; C3-N5-C6-N7 146°", "delta_e_kj_per_mol": 0.00}
{"conformer": "2", "shape": "H12-O1-C2-C3 177°; O1-C2-C3-Cl4 -73°; C2-C3-N5-C6 170°; C3-N5-C6-N7 -19°", "delta_e_kj_per_mol": 7.26}
{"conformer": "3", "shape": "H12-O1-C2-C3 70°; O1-C2-C3-Cl4 -65°; C2-C3-N5-C6 85°; C3-N5-C6-N7 12°", "delta_e_kj_per_mol": 10.77}
{"conformer": "4", "shape": "H12-O1-C2-C3 -77°; O1-C2-C3-Cl4 -175°; C2-C3-N5-C6 158°; C3-N5-C6-N7 10°", "delta_e_kj_per_mol": 14.98}
{"conformer": "5", "shape": "H12-O1-C2-C3 -179°; O1-C2-C3-Cl4 -175°; C2-C3-N5-C6 160°; C3-N5-C6-N7 13°", "delta_e_kj_per_mol": 16.00}

CP(C)[C@@H]1CCN([C@H](N)CCO)[C@H](F)O1

{"conformer": "1", "shape": "C1-P2-C4-C5 176°; C6-N7-C8-N9 78°; N7-C8-N9-H28 -69°; N7-C8-C10-C11 -168°; C8-C10-C11-O12 -69°; P2 on C4 axial; C8 on N7 equatorial; F14 on C13 axial; hydrogen bond O12-H···N9 2.02 Å", "delta_e_kj_per_mol": 0.00}
{"conformer": "2", "shape": "C1-P2-C4-C5 172°; C6-N7-C8-N9 67°; N7-C8-N9-H28 61°; N7-C8-C10-C11 -169°; C8-C10-C11-O12 57°", "delta_e_kj_per_mol": 16.06}
{"conformer": "3", "shape": "C1-P2-C4-C5 172°; C6-N7-C8-N9 172°; N7-C8-N9-H28 -33°; N7-C8-C10-C11 69°; C8-C10-C11-O12 79°; hydrogen bond O12-H···N9 2.10 Å", "delta_e_kj_per_mol": 18.79}
{"conformer": "4", "shape": "C1-P2-C4-C5 174°; C6-N7-C8-N9 59°; N7-C8-N9-H28 58°; N7-C8-C10-C11 -180°; C8-C10-C11-O12 52°", "delta_e_kj_per_mol": 20.31}
{"conformer": "5", "shape": "C1-P2-C4-C5 69°; C6-N7-C8-N9 67°; N7-C8-N9-H28 64°; N7-C8-C10-C11 -165°; C8-C10-C11-O12 177°", "delta_e_kj_per_mol": 20.49}

CN(C)CC(=O)C[C@@H](O)[SiH3]

{"conformer": "1", "shape": "C1-N2-C4-C5 -165°; N2-C4-C5-O6 -101°; C4-C5-C7-C8 -83°; C5-C7-C8-O9 75°; C7-C8-O9-H22 -55°; hydrogen bond O9-H···N2 1.83 Å", "delta_e_kj_per_mol": 0.00}
{"conformer": "2", "shape": "C1-N2-C4-C5 -70°; N2-C4-C5-O6 140°; C4-C5-C7-C8 178°; C5-C7-C8-O9 62°; C7-C8-O9-H22 -65°; hydrogen bond O9-H···O6 2.12 Å", "delta_e_kj_per_mol": 2.44}
{"conformer": "3", "shape": "C1-N2-C4-C5 -77°; N2-C4-C5-O6 92°; C4-C5-C7-C8 81°; C5-C7-C8-O9 -69°; C7-C8-O9-H22 59°; hydrogen bond O9-H···N2 1.87 Å", "delta_e_kj_per_mol": 3.16}
{"conformer": "4", "shape": "C1-N2-C4-C5 -165°; N2-C4-C5-O6 -151°; C4-C5-C7-C8 61°; C5-C7-C8-O9 -67°; C7-C8-O9-H22 -6°; hydrogen bond O9-H···N2 1.90 Å", "delta_e_kj_per_mol": 4.76}

COC(=O)[C@@H]1CN[C@@]2(CO)CC[C@@H](CN)C[C@@H]12

{"conformer": "1", "shape": "C1-O2-C3-O4 0°; O2-C3-C5-C6 -120°; N7-C8-C9-O10 59°; C8-C9-O10-H27 -49°; C12-C13-C14-N15 -172°; hydrogen bond O10-H···N7 2.29 Å", "delta_e_kj_per_mol": 0.00}
{"conformer": "2", "shape": "C1-O2-C3-O4 0°; O2-C3-C5-C6 -149°; N7-C8-C9-O10 59°; C8-C9-O10-H27 -50°; C12-C13-C14-N15 -59°; hydrogen bond O10-H···N7 2.30 Å", "delta_e_kj_per_mol": 1.95}
{"conformer": "3", "shape": "C1-O2-C3-O4 1°; O2-C3-C5-C6 -167°; N7-C8-C9-O10 60°; C8-C9-O10-H27 -165°; C12-C13-C14-N15 -63°; N7 on C8 axial; C9 on C8 equatorial; C14 on C13 equatorial; C5 on C17 equatorial", "delta_e_kj_per_mol": 4.13}
{"conformer": "4", "shape": "C1-O2-C3-O4 0°; O2-C3-C5-C6 51°; N7-C8-C9-O10 58°; C8-C9-O10-H27 -48°; C12-C13-C14-N15 -61°; hydrogen bond O10-H···N7 2.28 Å", "delta_e_kj_per_mol": 4.15}
{"conformer": "5", "shape": "C1-O2-C3-O4 -2°; O2-C3-C5-C6 -75°; N7-C8-C9-O10 -50°; C8-C9-O10-H27 -77°; C12-C13-C14-N15 -65°; N7 on C8 axial; C9 on C8 equatorial; C14 on C13 equatorial; C5 on C17 equatorial; hydrogen bond O10-H···O4 1.91 Å", "delta_e_kj_per_mol": 4.48}